# Computed bond lengths and angles (isolated molecules, atoms numbered as in the SMILES, hydrogens last)

## Cc1ccc(CC(=C=O)CC(=O)O)cc1

| bond | length (Å) |
| --- | --- |
| C1-C2 | 1.503 |
| C2:C3 | 1.397 |
| C3:C4 | 1.387 |
| C4:C5 | 1.396 |
| C5-C6 | 1.508 |
| C6-C7 | 1.517 |
| C7=C8 | 1.314 |
| C8=O9 | 1.166 |
| C7-C10 | 1.500 |
| C10-C11 | 1.510 |
| C11=O12 | 1.202 |
| C11-O13 | 1.349 |
| C5:C14 | 1.391 |
| C14:C15 | 1.393 |
| C15:C2 | 1.391 |
| C1-H16 | 1.089 |
| C1-H17 | 1.088 |
| C1-H18 | 1.091 |
| C3-H19 | 1.083 |
| C4-H20 | 1.083 |
| C6-H21 | 1.090 |
| C6-H22 | 1.091 |
| C10-H23 | 1.090 |
| C10-H24 | 1.093 |
| O13-H25 | 0.965 |
| C14-H26 | 1.083 |
| C15-H27 | 1.082 |

| angle | value (degrees) |
| --- | --- |
| C1-C2-C3 | 120.7 |
| C1-C2-C15 | 121.2 |
| C3-C2-C15 | 118.1 |
| C2-C3-C4 | 121.0 |
| C3-C4-C5 | 120.7 |
| C4-C5-C6 | 120.9 |
| C4-C5-C14 | 118.4 |
| C6-C5-C14 | 120.7 |
| C5-C6-C7 | 111.4 |
| C6-C7-C8 | 119.6 |
| C6-C7-C10 | 120.6 |
| C8-C7-C10 | 119.8 |
| C7-C8-O9 | 179.1 |
| C7-C10-C11 | 113.3 |

## Cc1ccc(CC(=C=O)Oc2ccccc2)cc1

| bond | length (Å) |
| --- | --- |
| C1-C2 | 1.503 |
| C2:C3 | 1.394 |
| C3:C4 | 1.390 |
| C4:C5 | 1.392 |
| C5-C6 | 1.508 |
| C6-C7 | 1.502 |
| C7=C8 | 1.321 |
| C8=O9 | 1.166 |
| C7-O10 | 1.388 |
| O10-C11 | 1.383 |
| C11:C12 | 1.387 |
| C12:C13 | 1.392 |
| C13:C14 | 1.389 |
| C14:C15 | 1.392 |
| C15:C16 | 1.387 |
| C5:C17 | 1.393 |
| C17:C18 | 1.389 |
| C18:C2 | 1.394 |
| C16:C11 | 1.391 |
| C1-H19 | 1.091 |
| C1-H20 | 1.088 |
| C1-H21 | 1.089 |
| C3-H22 | 1.082 |
| C4-H23 | 1.083 |
| C6-H24 | 1.092 |
| C6-H25 | 1.091 |
| C12-H26 | 1.079 |
| C13-H27 | 1.081 |
| C14-H28 | 1.080 |
| C15-H29 | 1.081 |
| C16-H30 | 1.081 |
| C17-H31 | 1.083 |
| C18-H32 | 1.083 |

| angle | value (degrees) |
| --- | --- |
| C1-C2-C3 | 121.1 |
| C1-C2-C18 | 120.8 |
| C3-C2-C18 | 118.1 |
| C2-C3-C4 | 120.9 |
| C3-C4-C5 | 120.7 |
| C4-C5-C6 | 120.8 |
| C4-C5-C17 | 118.6 |
| C6-C5-C17 | 120.5 |
| C5-C6-C7 | 111.9 |
| C6-C7-C8 | 122.8 |
| C6-C7-O10 | 118.8 |
| C8-C7-O10 | 118.1 |
| C7-C8-O9 | 178.8 |
| C7-O10-C11 | 118.2 |

## Cc1ccc(CC(=C=O)[S@@](C)=O)cc1

| bond | length (Å) |
| --- | --- |
| C1-C2 | 1.503 |
| C2:C3 | 1.393 |
| C3:C4 | 1.391 |
| C4:C5 | 1.392 |
| C5-C6 | 1.511 |
| C6-C7 | 1.510 |
| C7=C8 | 1.316 |
| C8=O9 | 1.160 |
| C7-S10 | 1.781 |
| S10-C11 | 1.798 |
| S10=O12 | 1.480 |
| C5:C13 | 1.393 |
| C13:C14 | 1.389 |
| C14:C2 | 1.395 |
| C1-H15 | 1.088 |
| C1-H16 | 1.088 |
| C1-H17 | 1.091 |
| C3-H18 | 1.083 |
| C4-H19 | 1.083 |
| C6-H20 | 1.092 |
| C6-H21 | 1.091 |
| C11-H22 | 1.088 |
| C11-H23 | 1.087 |
| C11-H24 | 1.088 |
| C13-H25 | 1.083 |
| C14-H26 | 1.083 |

| angle | value (degrees) |
| --- | --- |
| C1-C2-C3 | 121.1 |
| C1-C2-C14 | 120.9 |
| C3-C2-C14 | 118.0 |
| C2-C3-C4 | 121.0 |
| C3-C4-C5 | 120.8 |
| C4-C5-C6 | 120.3 |
| C4-C5-C13 | 118.4 |
| C6-C5-C13 | 121.3 |
| C5-C6-C7 | 114.5 |
| C6-C7-C8 | 124.0 |
| C6-C7-S10 | 120.9 |
| C8-C7-S10 | 114.1 |
| C7-C8-O9 | 178.7 |
| C7-S10-C11 | 98.4 |

## N#CC(=C=O)CC(F)(F)F

| bond | length (Å) |
| --- | --- |
| N1#C2 | 1.159 |
| C2-C3 | 1.421 |
| C3=C4 | 1.329 |
| C4=O5 | 1.151 |
| C3-C6 | 1.508 |
| C6-C7 | 1.512 |
| C7-F8 | 1.335 |
| C7-F9 | 1.332 |
| C7-F10 | 1.338 |
| C6-H11 | 1.088 |
| C6-H12 | 1.088 |

| angle | value (degrees) |
| --- | --- |
| N1-C2-C3 | 178.0 |
| C2-C3-C4 | 117.7 |
| C2-C3-C6 | 121.9 |
| C4-C3-C6 | 120.3 |
| C3-C4-O5 | 178.5 |
| C3-C6-C7 | 112.4 |
| C6-C7-F8 | 110.4 |
| C6-C7-F9 | 111.9 |
| C6-C7-F10 | 111.1 |
| F8-C7-F9 | 107.9 |
| F8-C7-F10 | 107.6 |
| F9-C7-F10 | 107.6 |